Geometry (calculated, gas phase, Å, at the energy minimum)

**C=C[C@H](S/C=C/C(=C)C)C(F)(F)F, C9H11F3S**

Rotational constants (GHz): 1.418, 0.313, 0.278

24
C=C[C@H](S/C=C/C(=C)C)C(F)(F)F
C 1.2828 -1.2627 -2.2145
C 0.3699 -2.0050 -1.5913
C -1.0175 -1.5232 -1.3191
S -1.3048 -1.2986 0.4741
C -0.1970 0.0263 0.7478
C -0.4986 1.0389 1.5753
C 0.4338 2.1001 1.9418
C 0.0384 3.0648 2.7862
C 1.8133 2.0832 1.3534
C -2.0530 -2.5000 -1.8459
F -1.8996 -2.6743 -3.1621
F -1.9471 -3.7008 -1.2683
F -3.2971 -2.0645 -1.6448
H 2.2855 -1.6292 -2.3770
H 1.0454 -0.2731 -2.5829
H 0.6141 -2.9912 -1.2172
H -1.2060 -0.5739 -1.8203
H 0.7750 -0.0595 0.2781
H -1.4883 1.0848 2.0160
H 0.7030 3.8673 3.0723
H -0.9589 3.0656 3.2038
H 1.7727 2.1150 0.2636
H 2.3446 1.1722 1.6317
H 2.3891 2.9378 1.6995

**N#CC/C=C\C(=O)Cc1ccc(Cl)cc1, C12H10ClNO**

Rotational constants (GHz): 1.072, 0.201, 0.186

25
N#CC/C=C\C(=O)Cc1ccc(Cl)cc1
N -0.9310 3.7369 4.5960
C -1.0740 3.1969 3.5843
C -1.2449 2.4926 2.3135
C -0.7600 1.0693 2.3991
C -0.8276 0.1703 1.4090
C -1.4110 0.4467 0.0774
O -1.8279 1.5469 -0.2356
C -1.4298 -0.7126 -0.8987
C -0.0215 -1.0551 -1.3178
C 0.7457 -0.1104 -2.0016
C 2.0496 -0.3921 -2.3837
C 2.5928 -1.6332 -2.0744
Cl 4.2181 -1.9916 -2.5447
C 1.8521 -2.5884 -1.3943
C 0.5470 -2.2899 -1.0176
H -2.2939 2.5253 2.0217
H -0.7115 3.0320 1.5311
H -0.3224 0.7639 3.3408
H -0.4394 -0.8249 1.5806
H -2.0327 -0.4141 -1.7539
H -1.8936 -1.5783 -0.4236
H 0.3173 0.8553 -2.2371
H 2.6428 0.3369 -2.9151
H 2.2907 -3.5481 -1.1655
H -0.0346 -3.0344 -0.4898

**C=C[C@H]1C[C@H](C(C)(C)C)C[C@H]1O, C11H20O**

Rotational constants (GHz): 1.639, 0.583, 0.514

32
C=C[C@H]1C[C@H](C(C)(C)C)C[C@H]1O
C 2.3974 2.1119 2.2609
C 2.5110 0.8618 1.8087
C 1.5412 0.1440 0.9243
C 0.1753 0.7894 0.6829
C -0.3375 0.1996 -0.6576
C -1.6446 -0.6119 -0.5551
C -2.7771 0.3199 -0.1235
C -1.5401 -1.7616 0.4469
C -1.9876 -1.1794 -1.9326
C 0.8612 -0.5876 -1.2337
C 2.0757 -0.0511 -0.5026
O 2.4188 1.1932 -1.0954
H 1.5292 2.7208 2.0522
H 3.1729 2.5510 2.8720
H 3.4049 0.3018 2.0675
H 1.3912 -0.8627 1.3301
H -0.5008 0.6097 1.5172
H 0.2833 1.8679 0.5826
H -0.5496 1.0298 -1.3343
H -3.7225 -0.2230 -0.0791
H -2.5930 0.7491 0.8615
H -2.8920 1.1407 -0.8335
H -1.3169 -1.4025 1.4521
H -0.7716 -2.4810 0.1633
H -2.4887 -2.2985 0.4921
H -1.2377 -1.8951 -2.2700
H -2.0501 -0.3808 -2.6739
H -2.9508 -1.6913 -1.9060
H 0.7707 -1.6536 -1.0177
H 0.9655 -0.4719 -2.3107
H 2.9309 -0.7329 -0.5349
H 2.9315 1.6944 -0.4537

**C=C[C@H]1C[C@H](C(C)(C)C)C[C@@H]1O, C11H20O**

Rotational constants (GHz): 1.626, 0.554, 0.480

32
C=C[C@H]1C[C@H](C(C)(C)C)C[C@@H]1O
C -1.6805 -3.2109 -2.0625
C -1.0934 -2.0170 -2.1613
C -0.8506 -1.0948 -1.0170
C 0.5420 -0.4609 -0.9667
C 0.3784 0.8625 -0.1657
C 1.1869 0.9318 1.1458
C 0.8614 2.2426 1.8619
C 2.6784 0.9203 0.8110
C 0.8770 -0.2379 2.0794
C -1.1443 1.0338 0.0112
C -1.7577 0.1374 -1.0464
O -3.1111 -0.1359 -0.7507
H -1.9824 -3.6059 -1.1011
H -1.8621 -3.8243 -2.9332
H -0.7982 -1.6503 -3.1411
H -1.0608 -1.6150 -0.0770
H 0.8785 -0.2449 -1.9829
H 1.2756 -1.1371 -0.5319
H 0.7462 1.6852 -0.7850
H -0.1813 2.2780 2.1771
H 1.0477 3.0971 1.2085
H 1.4839 2.3557 2.7505
H 3.2753 0.9918 1.7213
H 2.9362 1.7661 0.1710
H 2.9683 0.0053 0.2941
H 1.4618 -0.1435 2.9954
H -0.1749 -0.2648 2.3631
H 1.1307 -1.1962 1.6252
H -1.4684 2.0689 -0.0764
H -1.4779 0.6634 0.9821
H -1.6730 0.6115 -2.0342
H -3.4116 -0.8121 -1.3645